# Reaction enthalpies from bond strengths (computed, isolated molecules, 298.15 K, bond dissociation enthalpies in kJ/mol, machine-learned potential, ±2 kJ/mol)

CC(=O)NCC(C)(C)C(N)=O + ClCl (chlorine) -> Cl (hydrogen chloride) + CC(=O)NCC(C)(CCl)C(N)=O: ΔH -118.3 kJ/mol
  broken: H-C in CC(=O)NCC(C)(C)C(N)=O 426.9, Cl-Cl in ClCl (chlorine) 242.0
  formed: H-Cl in Cl (hydrogen chloride) 431.1, C-Cl in CC(=O)NCC(C)(CCl)C(N)=O 356.1

CC(=O)NCC(C)(C)N(C)C + C (methane) -> CCC(C)(C)N(C)C + CC(N)=O (acetamide): ΔH 9.5 kJ/mol
  broken: C-N in CC(=O)NCC(C)(C)N(C)C 410.0, C-H in C (methane) 438.0
  formed: C-C in CCC(C)(C)N(C)C 371.6, N-H in CC(N)=O (acetamide) 466.9

CC(=O)NCC(C)(C)NC(C)=O + S (hydrogen sulfide) -> CS (methanethiol) + CC(=O)NCC(C)NC(C)=O: ΔH 28.6 kJ/mol
  broken: C-C in CC(=O)NCC(C)(C)NC(C)=O 353.7, S-H in S (hydrogen sulfide) 380.5
  formed: C-S in CS (methanethiol) 311.1, C-H in CC(=O)NCC(C)NC(C)=O 394.5